Computed bond strengths (isolated molecules, 298.15 K, some bonds left out, ±0.6 kcal/mol)

**NC(C(=O)OCc1ccccc1)C(F)(F)F**

bond: radicals formed; bond dissociation enthalpy (kcal/mol)
C-N: amino radical ([NH2]) + O=C([CH]C(F)(F)F)OCc1ccccc1; 86.0
C-C: N[CH]C(F)(F)F + O=[C]OCc1ccccc1; 82.3
C-O: NC([C]=O)C(F)(F)F + [O]Cc1ccccc1; 101.1
C-O: NC(C([O])=O)C(F)(F)F + benzyl radical ([CH2]c1ccccc1); 79.1
C-C: [CH2]OC(=O)C(N)C(F)(F)F + phenyl radical ([c]1ccccc1); 102.8
C-C: N[CH]C(=O)OCc1ccccc1 + F[C](F)F; 77.7
C-F: NC([C](F)F)C(=O)OCc1ccccc1 + fluorine atom ([F]); 126.9
N-H: [NH]C(C(=O)OCc1ccccc1)C(F)(F)F + hydrogen atom ([H]); 104.4
C-H: N[C](C(=O)OCc1ccccc1)C(F)(F)F + hydrogen atom ([H]); 82.0
C-H: NC(C(=O)O[CH]c1ccccc1)C(F)(F)F + hydrogen atom ([H]); 88.0
C-H: NC(C(=O)OCc1[c]cccc1)C(F)(F)F + hydrogen atom ([H]); 113.1
C-H: NC(C(=O)OCc1c[c]ccc1)C(F)(F)F + hydrogen atom ([H]); 112.9
C-H: NC(C(=O)OCc1cc[c]cc1)C(F)(F)F + hydrogen atom ([H]); 112.8

**NC(C(=O)OCc1ccccc1)C1CC1**

C-N: amino radical ([NH2]) + O=C([CH]C1CC1)OCc1ccccc1; 77.3
C-C: N[CH]C1CC1 + O=[C]OCc1ccccc1; 85.6
C-O: NC([C]=O)C1CC1 + [O]Cc1ccccc1; 100.2
C-C: [CH2]OC(=O)C(N)C1CC1 + phenyl radical ([c]1ccccc1); 102.4
C-C: N[CH]C(=O)OCc1ccccc1 + [CH]1CC1; 80.1
N-H: [NH]C(C(=O)OCc1ccccc1)C1CC1 + hydrogen atom ([H]); 101.3
C-H: N[C](C(=O)OCc1ccccc1)C1CC1 + hydrogen atom ([H]); 79.7
C-H: NC(C(=O)O[CH]c1ccccc1)C1CC1 + hydrogen atom ([H]); 87.2
C-H: NC(C(=O)OCc1[c]cccc1)C1CC1 + hydrogen atom ([H]); 113.8
C-H: NC(C(=O)OCc1c[c]ccc1)C1CC1 + hydrogen atom ([H]); 112.7
C-H: NC(C(=O)OCc1cc[c]cc1)C1CC1 + hydrogen atom ([H]); 112.8
C-H: NC([C]1CC1)C(=O)OCc1ccccc1 + hydrogen atom ([H]); 107.9
C-H: NC(C(=O)OCc1ccccc1)C1[CH]C1 + hydrogen atom ([H]); 108.9

**NC(C(=O)OCc1ccccc1)[N+](=O)[O-]**

C-N: amino radical ([NH2]) + O=C([CH][N+](=O)[O-])OCc1ccccc1; 90.6
C-C: N[CH][N+](=O)[O-] + O=[C]OCc1ccccc1; 73.8
C-O: NC([C]=O)[N+](=O)[O-] + [O]Cc1ccccc1; 102.3
C-O: NC(C([O])=O)[N+](=O)[O-] + benzyl radical ([CH2]c1ccccc1); 81.0
C-C: [CH2]OC(=O)C(N)[N+](=O)[O-] + phenyl radical ([c]1ccccc1); 102.9
N-H: [NH]C(C(=O)OCc1ccccc1)[N+](=O)[O-] + hydrogen atom ([H]); 105.8
C-H: N[C](C(=O)OCc1ccccc1)[N+](=O)[O-] + hydrogen atom ([H]); 81.5
C-H: NC(C(=O)O[CH]c1ccccc1)[N+](=O)[O-] + hydrogen atom ([H]); 87.5
C-H: NC(C(=O)OCc1[c]cccc1)[N+](=O)[O-] + hydrogen atom ([H]); 112.9
C-H: NC(C(=O)OCc1c[c]ccc1)[N+](=O)[O-] + hydrogen atom ([H]); 112.9
C-H: NC(C(=O)OCc1cc[c]cc1)[N+](=O)[O-] + hydrogen atom ([H]); 112.9
C-N: N[CH]C(=O)OCc1ccccc1 + O=[N+][O-]; 41.7